Geometry, calculated (gas phase, Å, at the energy minimum)

17
C5H7F3OS
S 1.3644 -0.1049 1.1256
C 0.0418 -1.6712 -0.6129
H 1.0982 -0.2407 -1.8365
F -1.1838 3.0881 0.0668
C 0.2929 0.6833 -0.0970
H 0.7136 1.6432 -0.3847
H 2.1019 -2.0708 -0.0493
H 0.9299 -2.4733 1.2157
F -2.4940 2.0955 1.4602
H 0.1092 -2.4707 -1.3491
C 0.1805 -0.2951 -1.2498
O -1.0481 0.8937 0.4034
H -0.6618 -0.0299 -1.8859
C 1.1626 -1.7765 0.4153
C -1.2723 2.0897 0.9590
H -0.9255 -1.7431 -0.1166
F -0.4094 2.3828 1.9356
SMILES: FC(F)(F)O[C@@H]1CCCS1

23
C8H8F3N3O
F 0.5076 0.4767 -3.8400
H -0.3274 2.8712 1.1046
N 1.6651 -2.4147 1.9642
H -1.5214 -0.7029 -0.9723
F -0.6813 -1.2018 -3.2012
C 1.0801 -2.8864 0.8657
H -0.2085 1.0584 2.7068
H -1.6373 1.8214 -0.7149
O 0.1724 0.2316 -1.7264
H 1.2517 -3.9319 0.6550
C -0.0119 1.8983 0.7318
H 0.7823 2.0729 0.0043
C 0.1367 -0.9279 0.3260
C 0.5105 1.0474 1.8830
C 0.7189 -0.3823 1.4761
H 1.4481 1.4298 2.2829
C -0.3676 0.0680 -2.9413
N 0.3138 -2.2030 0.0149
F -1.4962 0.7769 -3.0980
H -1.9425 0.9350 0.7752
C -0.6961 -0.0913 -0.6111
N 1.4761 -1.1375 2.2731
C -1.1729 1.1921 0.0417
SMILES: FC(F)(F)O[C@@H]1CCCc2nncnc21

30
C9H12F3N5O
C 1.7380 1.2881 -2.1185
C -1.3696 0.4698 -0.6108
H -2.5290 -1.2714 -0.1970
C 3.7328 1.8009 -2.8803
C -1.4784 -0.9826 -0.1589
H 4.5923 2.0424 -3.4804
C 2.4178 1.5282 -3.2945
O -1.2648 -2.5000 1.7111
H -1.9681 2.2984 0.0214
N 3.8580 1.7350 -1.5547
C -0.2244 -3.3335 1.7085
N -2.0111 1.3408 0.3416
C -1.5133 1.2247 1.7106
H -2.0854 1.9099 2.3334
F 0.7451 -2.9517 2.5530
F -0.6411 -4.5312 2.0769
C -0.9842 -1.1500 1.2657
F 0.3538 -3.4420 0.5029
H 2.4523 1.3062 -0.1333
H 2.0090 1.5066 -4.2876
N 2.6344 1.4213 -1.1131
H -0.4553 1.4981 1.7981
H 0.0914 -0.9790 1.3219
N 0.3882 0.9653 -1.9503
H -0.9184 -1.6217 -0.8400
N 0.0636 0.8040 -0.7534
H -1.3196 -0.3149 3.2118
H -1.8434 0.5943 -1.5852
C -1.7044 -0.2025 2.1989
H -2.7660 -0.4534 2.2021
SMILES: FC(F)(F)O[C@@H]1CCN[C@@H](/N=N/c2ccn[nH]2)C1

29
C9H12F3N3OS
C 0.7715 1.8487 -3.3156
H 1.7107 -0.7823 -1.8374
C 1.0728 -1.5345 1.3920
F -2.1872 0.8434 4.1353
C -0.3840 -1.8334 1.0821
H 0.5078 2.8845 -3.4279
H -0.6991 0.1468 -0.8657
C -2.3675 0.3484 2.9239
O -1.1870 -0.0476 2.4465
H 0.3537 0.8569 -5.2829
H 1.6656 -2.4449 1.3262
C 1.2670 1.2391 -2.1801
C 0.8807 0.7005 0.4767
C -0.5936 0.4920 0.1644
H -1.1283 1.4347 0.2635
F -3.2506 -0.6558 3.0100
F -2.9445 1.2911 2.1658
C 0.6915 0.8098 -4.2621
N 1.5912 -0.5777 0.4065
C -1.2008 -0.5563 1.0819
H 1.1548 -1.1496 2.4152
H -2.2325 -0.7593 0.7989
N 1.0878 -0.3553 -3.7557
H -0.7954 -2.5303 1.8108
H 0.9749 1.1683 1.4655
S 1.6682 1.9115 -0.6197
N 1.4590 -0.0638 -2.4992
H -0.4586 -2.2854 0.0916
H 2.5720 -0.3998 0.5895
SMILES: FC(F)(F)O[C@@H]1CCN[C@@H](Sc2ccn[nH]2)C1

29
C9H12F3N3OS
H -0.6118 -3.2528 3.0559
S 1.6834 -1.6283 1.5557
N -0.1075 -2.8488 -0.1132
O -1.4742 2.1516 -0.0016
H 2.2569 1.3987 -1.5075
H 2.4694 -0.9712 -1.0082
F -1.0939 4.1281 -0.9577
H -0.0549 0.7750 1.7778
N -1.2093 -3.6120 -0.1768
C -0.1208 1.6721 -0.1774
N 1.5678 -0.5229 -0.8952
C 1.4068 -0.1695 0.5135
C 0.2743 -2.5783 1.1587
H 0.5719 2.4630 0.1194
F -2.8917 3.7658 0.1780
H -2.3554 -4.4916 1.3238
H 1.6561 0.3404 -2.7871
H -0.7411 -0.2491 0.5118
C -1.6074 3.4751 0.0960
C 0.0451 0.4732 0.7366
H 2.1920 0.5219 0.8545
H -0.6567 0.5815 -1.9295
H 0.2820 -2.4113 -0.9334
C -0.6150 -3.2401 1.9814
C -1.5068 -3.8712 1.0938
H 0.0379 2.1740 -2.2618
F -0.9946 3.9762 1.1781
C 0.1120 1.2934 -1.6257
C 1.4856 0.6569 -1.7600
SMILES: FC(F)(F)O[C@@H]1CCN[C@H](Sc2ccn[nH]2)C1

18
C5H8F3NO
F -0.5037 3.0825 0.6694
H 1.3814 -0.0205 -1.7953
H 0.6181 -2.3322 -1.8715
C -1.2319 1.9952 0.9605
O -1.0878 1.0233 0.0594
H 0.9594 1.2651 0.1136
C 0.4250 -0.7111 0.9614
F -2.5034 2.3518 0.9978
H 1.8052 -1.9111 0.0701
H -0.3367 0.2410 -2.1145
F -0.8636 1.6209 2.1952
C 0.2442 0.4596 -0.0357
C 0.3744 -0.1878 -1.4125
H -0.8827 -1.9136 -1.0411
N 0.7995 -1.8942 0.1863
H -0.5360 -0.8889 1.4432
C 0.1799 -1.6785 -1.1218
H 1.1587 -0.5016 1.7354
SMILES: FC(F)(F)O[C@@H]1CCNC1